Enthalpies of isomers (computed, gas phase, 298.15 K):

C11H15FO3 (±0.2 kcal/mol)

| isomer | ΔH relative to the lowest isomer listed (kcal/mol) |
| --- | --- |
| OCC[C@H](O)[C@@H](O)Cc1ccc(F)cc1 | 0.0 |
| OCC[C@H](O)[C@H](O)Cc1ccc(F)cc1 | 0.5 |

C6H9NO (±0.4 kcal/mol)

| isomer | ΔH relative to the lowest isomer listed (kcal/mol) |
| --- | --- |
| CC#CCC(=O)NC | 0.0 |
| CO/C=C/CCC#N | 2.0 |
| C#C[C@H]1CNCCO1 | 31.9 |

C14H24S2 (±0.3 kcal/mol)

| isomer | ΔH relative to the lowest isomer listed (kcal/mol) |
| --- | --- |
| C1CS[C@H]2[C@@H](C1)CCC[C@@H]1CCSCC[C@@H]12 | 0.0 |
| C1CS[C@H]2[C@H](C1)CCC[C@H]1CCSCC[C@H]12 | 0.2 |
| C1CS[C@H]2[C@H](C1)CCC[C@@H]1CCSCC[C@H]12 | 1.0 |
| C1CS[C@H]2[C@H](C1)CCC[C@@H]1CCSCC[C@@H]12 | 2.4 |

C10H17FO (±0.2 kcal/mol)

| isomer | ΔH relative to the lowest isomer listed (kcal/mol) |
| --- | --- |
| CC(C)(C)[C@H]1CC[C@H](CF)C1=O | 0.0 |
| CC(C)(C)[C@H]1CC[C@@H](CF)C1=O | 0.5 |

C8H11F3O2S (±0.2 kcal/mol)

| isomer | ΔH relative to the lowest isomer listed (kcal/mol) |
| --- | --- |
| CS(=O)(=O)[C@H]1CCC=C[C@@H]1C(F)(F)F | 0.0 |
| CS(=O)(=O)[C@H]1CCC=C[C@H]1C(F)(F)F | 1.1 |

C8H10N2O3 (±0.6 kcal/mol)

| isomer | ΔH relative to the lowest isomer listed (kcal/mol) |
| --- | --- |
| NC(=O)CN(C=O)Cc1ccco1 | 0.0 |
| NC/C=N/OC(=O)Cc1ccco1 | 53.3 |
| CC(=O)NC[C@H](N=O)c1ccco1 | 57.3 |
| O=[N+]([O-])C[C@H](CO)c1ccncc1 | 67.7 |
| C[C@H](O[N+](=O)[O-])c1ccc(N)cc1 | 81.7 |
| Nc1ccc(CCO[N+](=O)[O-])cc1 | 84.8 |